Bond dissociation enthalpy by substituent, calculated (isolated molecules, 298.15 K, ±0.6 kcal/mol):

{"substituent": "4-nitrophenyl", "molecule": "NCC(CN)c1ccc([N+](=O)[O-])cc1", "product": "[CH2]N + NC[CH]c1ccc([N+](=O)[O-])cc1", "bond_dissociation_enthalpy_kcal_per_mol": 70.2}
{"substituent": "cyano", "molecule": "N#CC(CN)CN", "product": "N#C[CH]CN + [CH2]N", "bond_dissociation_enthalpy_kcal_per_mol": 75.7}
{"substituent": "hydroxy", "molecule": "NCC(O)CN", "product": "[CH2]N + NC[CH]O", "bond_dissociation_enthalpy_kcal_per_mol": 79.4}
{"substituent": "cyclopropyl", "molecule": "NCC(CN)C1CC1", "product": "[CH2]N + NC[CH]C1CC1", "bond_dissociation_enthalpy_kcal_per_mol": 79.7}
{"substituent": "H", "molecule": "NCCCN", "product": "[CH2]N + [CH2]CN", "bond_dissociation_enthalpy_kcal_per_mol": 82.6}

{"substituent": "mercapto", "molecule": "O=C(CS)Nc1cccc(C(F)(F)F)c1", "product": "O=[C]Nc1cccc(C(F)(F)F)c1 + [CH2]S", "bond_dissociation_enthalpy_kcal_per_mol": 82.2}
{"substituent": "amino", "molecule": "NCC(=O)Nc1cccc(C(F)(F)F)c1", "product": "[CH2]N + O=[C]Nc1cccc(C(F)(F)F)c1", "bond_dissociation_enthalpy_kcal_per_mol": 83.8}
{"substituent": "methoxycarbonyl", "molecule": "COC(=O)CC(=O)Nc1cccc(C(F)(F)F)c1", "product": "[CH2]C(=O)OC + O=[C]Nc1cccc(C(F)(F)F)c1", "bond_dissociation_enthalpy_kcal_per_mol": 85.3}
{"substituent": "methoxy", "molecule": "COCC(=O)Nc1cccc(C(F)(F)F)c1", "product": "[CH2]OC + O=[C]Nc1cccc(C(F)(F)F)c1", "bond_dissociation_enthalpy_kcal_per_mol": 86.2}
{"substituent": "aminomethyl", "molecule": "NCCC(=O)Nc1cccc(C(F)(F)F)c1", "product": "[CH2]CN + O=[C]Nc1cccc(C(F)(F)F)c1", "bond_dissociation_enthalpy_kcal_per_mol": 92.1}

{"substituent": "dimethylamino", "molecule": "CN(C)c1ccc2ccc(O)cc2n1", "product": "CN(C)c1ccc2[c]cc(O)cc2n1 + [H]", "bond_dissociation_enthalpy_kcal_per_mol": 112.7}
{"substituent": "isopropyl", "molecule": "CC(C)c1ccc2ccc(O)cc2n1", "product": "CC(C)c1ccc2[c]cc(O)cc2n1 + [H]", "bond_dissociation_enthalpy_kcal_per_mol": 113.0}
{"substituent": "ethynyl", "molecule": "C#Cc1ccc2ccc(O)cc2n1", "product": "C#Cc1ccc2[c]cc(O)cc2n1 + [H]", "bond_dissociation_enthalpy_kcal_per_mol": 113.2}
{"substituent": "acetoxy", "molecule": "CC(=O)Oc1ccc2ccc(O)cc2n1", "product": "CC(=O)Oc1ccc2[c]cc(O)cc2n1 + [H]", "bond_dissociation_enthalpy_kcal_per_mol": 113.2}
{"substituent": "fluoro", "molecule": "Oc1ccc2ccc(F)nc2c1", "product": "Oc1c[c]c2ccc(F)nc2c1 + [H]", "bond_dissociation_enthalpy_kcal_per_mol": 113.2}